Conformers, computed (isolated molecules, atoms numbered as in the SMILES, hydrogens last, from a machine-learned potential, ±0.4 kJ/mol)

COC(=N)COC(C)=O:

conformer	shape	ΔE (kJ/mol)
1	C1-O2-C3-N4 0°; O2-C3-C5-O6 -179°; C3-C5-O6-C7 178°; C5-O6-C7-C8 -180°	0.00
2	C1-O2-C3-N4 0°; O2-C3-C5-O6 -176°; C3-C5-O6-C7 89°; C5-O6-C7-C8 180°	0.77

NC(=O)c1nc(Cc2ccccc2)c(C(F)(F)F)s1:

conformer	shape	ΔE (kJ/mol)
1	H20-N1-C2-O3 -1°; N1-C2-C4-N5 1°; N5-C6-C7-C8 -64°; C6-C7-C8-C9 -80°; C6-C14-C15-F16 -61°	0.00
2	H20-N1-C2-O3 -180°; N1-C2-C4-N5 -1°; N5-C6-C7-C8 72°; C6-C7-C8-C9 -80°; C6-C14-C15-F16 -62°	0.38
3	H20-N1-C2-O3 0°; N1-C2-C4-N5 -1°; N5-C6-C7-C8 -79°; C6-C7-C8-C9 -112°; C6-C14-C15-F16 -175°	0.85
4	H20-N1-C2-O3 180°; N1-C2-C4-N5 0°; N5-C6-C7-C8 99°; C6-C7-C8-C9 118°; C6-C14-C15-F16 -157°	2.64

CC(C)[C@H]1C[C@@](N)(F)c2sncc21:

conformer	shape	ΔE (kJ/mol)
1	C1-C2-C4-C5 63°; C5-C6-N7-H24 64°	0.00
2	C1-C2-C4-C5 -57°; C5-C6-N7-H24 180°	1.59
3	C1-C2-C4-C5 174°; C5-C6-N7-H24 -176°	12.24
4	C1-C2-C4-C5 69°; C5-C6-N7-H24 -177°	12.57
5	C1-C2-C4-C5 -56°; C5-C6-N7-H24 -69°	14.18

CO[C@](N)(NC(C)=O)[C@]1(CCl)[C@H](N(C)C)NC[C@@H]1C(F)(F)F:

conformer	shape	ΔE (kJ/mol)
1	C1-O2-C3-N4 65°; O2-C3-N4-H26 31°; O2-C3-N5-C6 94°; C3-N5-C6-C7 180°; O2-C3-C9-C10 -173°; hydrogen bond N4-H···O8 1.90 Å; hydrogen bond N5-H···N13 1.85 Å	0.00
2	C1-O2-C3-N4 51°; O2-C3-N4-H26 144°; O2-C3-N5-C6 101°; C3-N5-C6-C7 -169°; O2-C3-C9-C10 -61°; hydrogen bond N4-H···N13 2.02 Å; hydrogen bond N4-H···O8 1.95 Å	5.05
3	C1-O2-C3-N4 21°; O2-C3-N4-H26 54°; O2-C3-N5-C6 74°; C3-N5-C6-C7 173°; O2-C3-C9-C10 -61°; hydrogen bond N4-H···O8 2.18 Å; hydrogen bond N5-H···N13 1.92 Å	16.32
4	C1-O2-C3-N4 55°; O2-C3-N4-H26 59°; O2-C3-N5-C6 -29°; C3-N5-C6-C7 -172°; O2-C3-C9-C10 60°; hydrogen bond N4-H···N13 2.02 Å	23.59
5	C1-O2-C3-N4 23°; O2-C3-N4-H26 174°; O2-C3-N5-C6 55°; C3-N5-C6-C7 172°; O2-C3-C9-C10 -58°; hydrogen bond N4-H···N13 2.13 Å; hydrogen bond N5-H···N16 1.93 Å	30.59

CO[C@](N)(NC(C)=O)[C@@]1(CCl)[C@H](N(C)C)NC[C@@H]1C(F)(F)F:

conformer	shape	ΔE (kJ/mol)
1	C1-O2-C3-N4 65°; O2-C3-N4-H26 -89°; O2-C3-N5-C6 90°; C3-N5-C6-C7 -172°; O2-C3-C9-C10 52°; hydrogen bond N4-H···O8 1.87 Å	0.00
2	C1-O2-C3-N4 55°; O2-C3-N4-H26 -41°; O2-C3-N5-C6 155°; C3-N5-C6-C7 172°; O2-C3-C9-C10 53°; hydrogen bond N4-H···O8 1.93 Å	8.39
3	C1-O2-C3-N4 63°; O2-C3-N4-H26 -149°; O2-C3-N5-C6 152°; C3-N5-C6-C7 166°; O2-C3-C9-C10 77°; hydrogen bond N4-H···O8 1.94 Å	20.72

CN(Cc1ccc(Cl)cc1)C(=O)CS(C)(=O)=O:

conformer	shape	ΔE (kJ/mol)
1	C1-N2-C3-C4 -91°; N2-C3-C4-C5 -3°; C1-N2-C11-O12 -3°; N2-C11-C13-S14 96°; C11-C13-S14-C15 63°	0.00
2	C1-N2-C3-C4 -77°; N2-C3-C4-C5 -79°; C1-N2-C11-O12 168°; N2-C11-C13-S14 91°; C11-C13-S14-C15 59°	0.11
3	C1-N2-C3-C4 -80°; N2-C3-C4-C5 -84°; C1-N2-C11-O12 170°; N2-C11-C13-S14 89°; C11-C13-S14-C15 55°	0.15
4	C1-N2-C3-C4 -78°; N2-C3-C4-C5 -73°; C1-N2-C11-O12 178°; N2-C11-C13-S14 -88°; C11-C13-S14-C15 -59°	1.30